## Heats of reaction, calculated (gas phase, 298.15 K, from a machine-learned potential, ±0.6 kcal/mol)

reaction: type; heat of reaction (kcal/mol); ΔG (kcal/mol)
- Nc1ccc(C=O)s1 + C (methane) -> C=O (formaldehyde) + Cc1ccc(N)s1: exchange of groups with methane; 15.7; 13.9
- Nc1ccc(CO)s1 + ClCl (chlorine) -> Nc1cc(Cl)c(CO)s1 + Cl (hydrogen chloride): chlorination of the aromatic ring; -28.5; -28.0
- Nc1ccc(S)s1 + ClCl (chlorine) -> Nc1cc(Cl)c(S)s1 + Cl (hydrogen chloride): chlorination of the aromatic ring; -27.8; -27.5
- O=C(O)c1ccc(O)s1 -> Oc1cccs1 (2-hydroxythiophene) + O=C=O (carbon dioxide): loss of carbon dioxide; -3.1; -13.9
- O=Cc1ccc(F)s1 + O[N+](=O)[O-] (nitric acid) -> O=Cc1cc([N+](=O)[O-])c(F)s1 + O (water): nitration of the aromatic ring with nitric acid; -22.7; -21.5
- O=[N+]([O-])c1ccc(S)s1 + ClCl (chlorine) -> O=[N+]([O-])c1sc(S)cc1Cl + Cl (hydrogen chloride): chlorination of the aromatic ring; -23.3; -22.9